Reaction enthalpies from bond strengths (calculated, isolated molecules, 298.15 K, bond dissociation enthalpies in kcal/mol, from a machine-learned potential, ±0.7 kcal/mol)

C=CCc1cc(-c2ccc([N+](=O)[O-])cc2)[nH]n1 + ammonia, N → C=CCc1cc(N)[nH]n1 + nitrobenzene, O=[N+]([O-])c1ccccc1: ΔH 11.0 kcal/mol
  broken: C-C in C=CCc1cc(-c2ccc([N+](=O)[O-])cc2)[nH]n1 125.7, N-H in ammonia, N 107.2
  formed: C-N in C=CCc1cc(N)[nH]n1 108.5, C-H in nitrobenzene, O=[N+]([O-])c1ccccc1 113.4